**Calculated bond lengths and angles (isolated molecules, atoms numbered as in the SMILES, hydrogens last)**

C=Cc1cccc(/C=C/CS(C)(=O)=O)c1

bond: length (Å)
C1=C2: 1.336
C2-C3: 1.469
C3:C4: 1.402
C4:C5: 1.385
C5:C6: 1.392
C6:C7: 1.395
C7-C8: 1.467
C8=C9: 1.338
C9-C10: 1.489
C10-S11: 1.787
S11-C12: 1.766
S11=O13: 1.433
S11=O14: 1.435
C7:C15: 1.399
C15:C3: 1.393

angle: value (degrees)
C1-C2-C3: 126.5
C2-C3-C4: 122.8
C2-C3-C15: 118.6
C4-C3-C15: 118.6
C3-C4-C5: 120.3
C4-C5-C6: 120.4
C5-C6-C7: 120.4
C6-C7-C8: 119.1
C6-C7-C15: 118.5
C8-C7-C15: 122.4
C7-C8-C9: 125.9
C8-C9-C10: 123.1
C9-C10-S11: 112.1
C10-S11-C12: 103.9

C=Cc1cccc(/C=C\CSC)c1

bond: length (Å)
C1=C2: 1.337
C2-C3: 1.469
C3:C4: 1.396
C4:C5: 1.391
C5:C6: 1.387
C6:C7: 1.401
C7-C8: 1.471
C8=C9: 1.341
C9-C10: 1.494
C10-S11: 1.817
S11-C12: 1.800
C7:C13: 1.393
C13:C3: 1.398

angle: value (degrees)
C1-C2-C3: 126.2
C2-C3-C4: 119.4
C2-C3-C13: 122.0
C4-C3-C13: 118.6
C3-C4-C5: 120.6
C4-C5-C6: 120.1
C5-C6-C7: 120.3
C6-C7-C8: 119.4
C6-C7-C13: 118.8
C8-C7-C13: 121.8
C7-C8-C9: 127.0
C8-C9-C10: 126.2
C9-C10-S11: 110.2
C10-S11-C12: 98.3

C=Cc1cccc(/C=C/Cc2ccccc2)c1

bond: length (Å)
C1=C2: 1.336
C2-C3: 1.469
C3:C4: 1.401
C4:C5: 1.385
C5:C6: 1.392
C6:C7: 1.395
C7-C8: 1.469
C8=C9: 1.337
C9-C10: 1.505
C10-C11: 1.502
C11:C12: 1.394
C12:C13: 1.391
C13:C14: 1.391
C14:C15: 1.391
C15:C16: 1.391
C7:C17: 1.399
C17:C3: 1.393
C16:C11: 1.394

angle: value (degrees)
C1-C2-C3: 126.6
C2-C3-C4: 122.7
C2-C3-C17: 118.6
C4-C3-C17: 118.7
C3-C4-C5: 120.2
C4-C5-C6: 120.4
C5-C6-C7: 120.6
C6-C7-C8: 118.9
C6-C7-C17: 118.2
C8-C7-C17: 122.9
C7-C8-C9: 125.8
C8-C9-C10: 125.3
C9-C10-C11: 114.5
C10-C11-C12: 120.7

C=Cc1cccc(/C=C\Cc2ccccc2)c1

bond: length (Å)
C1=C2: 1.337
C2-C3: 1.469
C3:C4: 1.396
C4:C5: 1.391
C5:C6: 1.387
C6:C7: 1.401
C7-C8: 1.472
C8=C9: 1.340
C9-C10: 1.503
C10-C11: 1.514
C11:C12: 1.396
C12:C13: 1.390
C13:C14: 1.391
C14:C15: 1.390
C15:C16: 1.392
C7:C17: 1.394
C17:C3: 1.399
C16:C11: 1.394

angle: value (degrees)
C1-C2-C3: 126.3
C2-C3-C4: 119.1
C2-C3-C17: 122.3
C4-C3-C17: 118.6
C3-C4-C5: 120.6
C4-C5-C6: 120.1
C5-C6-C7: 120.4
C6-C7-C8: 119.2
C6-C7-C17: 118.8
C8-C7-C17: 122.0
C7-C8-C9: 127.0
C8-C9-C10: 126.5
C9-C10-C11: 114.5
C10-C11-C12: 121.4

CC(=O)C/C=C\c1cccc(Br)c1

bond: length (Å)
C1-C2: 1.505
C2=O3: 1.211
C2-C4: 1.522
C4-C5: 1.502
C5=C6: 1.340
C6-C7: 1.472
C7:C8: 1.398
C8:C9: 1.390
C9:C10: 1.390
C10:C11: 1.389
C11-Br12: 1.890
C11:C13: 1.385
C13:C7: 1.400

angle: value (degrees)
C1-C2-O3: 122.0
C1-C2-C4: 116.7
O3-C2-C4: 121.3
C2-C4-C5: 110.8
C4-C5-C6: 126.8
C5-C6-C7: 128.2
C6-C7-C8: 123.2
C6-C7-C13: 117.8
C8-C7-C13: 118.9
C7-C8-C9: 120.2
C8-C9-C10: 121.0
C9-C10-C11: 118.4
C10-C11-Br12: 119.3
C10-C11-C13: 121.5

CC(=O)C/C=C\c1cccc(C(=O)O)c1

bond: length (Å)
C1-C2: 1.505
C2=O3: 1.210
C2-C4: 1.523
C4-C5: 1.496
C5=C6: 1.339
C6-C7: 1.471
C7:C8: 1.400
C8:C9: 1.389
C9:C10: 1.390
C10:C11: 1.393
C11-C12: 1.482
C12=O13: 1.207
C12-O14: 1.347
C11:C15: 1.393
C15:C7: 1.394

angle: value (degrees)
C1-C2-O3: 122.5
C1-C2-C4: 115.9
O3-C2-C4: 121.6
C2-C4-C5: 113.6
C4-C5-C6: 126.1
C5-C6-C7: 126.6
C6-C7-C8: 119.7
C6-C7-C15: 122.2
C8-C7-C15: 118.0
C7-C8-C9: 121.2
C8-C9-C10: 120.3
C9-C10-C11: 119.1
C10-C11-C12: 122.1
C10-C11-C15: 120.5